Bond strengths of CC1COC(OP(=O)(O)O)C1 (calculated, gas phase, 298.15 K, machine-learned potential, ±0.5 kcal/mol)

bond: radicals formed | bond dissociation enthalpy (kcal/mol)
C-C: methyl radical, [CH3] + O=P(O)(O)OC1C[CH]CO1 | 89.2
C-H: CC1[CH]OC(OP(=O)(O)O)C1 + hydrogen atom, [H] | 96.3
C-H: C[C]1COC(OP(=O)(O)O)C1 + hydrogen atom, [H] | 97.1
C-O: CC1C[CH]OC1 + [O]P(=O)(O)O | 97.9
C-H: CC1CO[C](OP(=O)(O)O)C1 + hydrogen atom, [H] | 98.1
C-H: CC1[CH]C(OP(=O)(O)O)OC1 + hydrogen atom, [H] | 100.5
C-H: [CH2]C1COC(OP(=O)(O)O)C1 + hydrogen atom, [H] | 102.3
O-P: CC1COC([O])C1 + O=[P](O)O | 113.8
O-H: CC1COC(OP([O])(=O)O)C1 + hydrogen atom, [H] | 115.6
O-P: CC1COC(O[P](=O)O)C1 + hydroxyl radical, [OH] | 124.0